Electron affinities of radicals (computed, gas phase, 298.15 K, machine-learned potential, ±0.02 eV)

radical	anion	electron affinity (eV)
[C]#CC(C)(C)CC(N)=O	[C-]#CC(C)(C)CC(N)=O	3.565
C#CC(C)(C)[CH]C(N)=O	C#CC(C)(C)[CH-]C(N)=O	1.765
C#CC(C)(C)CC([NH])=O	C#CC(C)(C)CC([NH-])=O	3.021
[CH2]C(=O)c1nc(C=C)co1	C=Cc1coc(C([CH2-])=O)n1	2.255
COc1ccc(C2=C[N]C(=O)N=C2N)cc1	COc1ccc(-c2c[n-]c(=O)nc2N)cc1	3.020
COc1ccc(-c2c[nH]c(=O)nc2[NH])cc1	COc1ccc(-c2c[nH]c(=O)nc2[NH-])cc1	3.251
Cc1ccc2c(c1)[N]C(c1ccccc1)=N2	Cc1ccc2nc(-c3ccccc3)[n-]c2c1	3.090
CCC1CCO[C](C(=O)Nc2ccncn2)S1	CCC1CCO[C-](C(=O)Nc2ccncn2)S1	2.170
CCC1CCOC(C(=O)[N]c2ccncn2)S1	CCC1CCOC(C(=O)[N-]c2ccncn2)S1	3.689
[CH2]C(=O)OCNC(=O)OCN(C)C	[CH2-]C(=O)OCNC(=O)OCN(C)C	2.197
CC(=O)OC[N]C(=O)OCN(C)C	CC(=O)OC[N-]C(=O)OCN(C)C	3.180